Calculated positions (Å), displacements from the relaxed shape (Å), forces (eV/Å, ±0.009) and work on the way back, half of force times distance (eV), a distorted molecule. Atoms in the order of the SMILES, hydrogens last

## CC#C[C@H](Nc1cccs1)C(=O)O

22
positions, displacements, forces, work
C 2.315 -1.857 -1.771 -0.011 0.031 -0.023 1.247 -0.681 1.179 0.031
C 1.710 -0.742 -1.084 0.012 0.005 0.007 1.437 -2.427 -1.797 0.004
C 1.158 0.143 -0.551 -0.013 -0.042 -0.013 -2.139 3.436 2.205 0.073
C 0.463 1.283 0.130 -0.029 -0.039 0.020 1.439 1.129 -1.180 0.055
N -0.954 1.298 0.077 -0.002 0.012 0.019 -0.635 -0.059 -0.288 0.002
C -1.581 0.203 0.631 0.005 0.018 0.008 -0.511 -0.610 0.557 0.005
C -1.058 -0.742 1.482 0.019 0.028 0.022 -1.243 -0.779 -0.414 0.027
C -2.080 -1.715 1.849 -0.005 -0.023 -0.045 -0.003 0.851 0.639 0.024
C -3.339 -1.392 1.386 -0.033 0.038 0.006 1.707 -0.527 0.158 0.038
S -3.301 -0.025 0.368 -0.020 0.011 -0.001 0.564 0.414 -0.027 0.003
C 0.923 2.611 -0.601 -0.013 0.014 -0.010 -2.206 -1.601 -0.731 -0.007
O 0.294 3.166 -1.468 -0.005 0.007 -0.030 -0.066 -0.167 0.315 0.005
O 2.084 2.966 -0.191 -0.058 -0.029 -0.025 2.792 2.092 0.320 0.115
H 3.358 -2.015 -1.411 0.021 0.020 -0.034 -0.720 0.091 -0.157 0.004
H 2.384 -1.738 -2.821 0.010 -0.005 0.003 -0.152 0.313 -1.030 0.003
H 1.762 -2.763 -1.558 0.008 0.032 0.000 -0.094 -0.193 -0.013 0.003
H 0.832 1.377 1.154 0.025 -0.002 0.001 -0.214 -0.183 0.006 0.002
H -1.311 1.545 -0.842 -0.012 -0.020 0.006 0.237 0.122 0.172 0.002
H -0.018 -0.839 1.758 0.018 -0.006 0.022 -0.080 0.113 -0.041 0.002
H -1.890 -2.516 2.574 -0.016 0.006 0.019 -0.138 0.266 -0.539 0.003
H -4.219 -1.963 1.523 0.007 0.004 -0.006 -0.674 -0.243 0.054 0.003
H 2.366 3.802 -0.666 -0.011 0.028 0.023 -0.547 -1.358 0.611 0.009

Sum of the work: 0.407 eV. Energy above the relaxed shape: 0.404 eV